Isomers, calculated (gas phase, 298.15 K)

C13H24N4S (±3 kJ/mol)

isomer: relative enthalpy (kJ/mol)
- CN(C)[C@@H](N)[C@@H]1C[C@H](NCn2cccc2)CCS1: 14.3
- C(=N\C1CCNCC1)/[C@@H]1N[C@@H]2CCCN[C@@H]2CS1: 5.7
- CC(C)(C)N(Cc1nc[nH]n1)[C@@H]1CCCSCC1: 0.0

C13H15NO2 (±1.1 kJ/mol)

- Nc1ccc(/C(O)=C\C(=O)CC2CC2)cc1: 57.5
- Nc1ccc(/C(O)=C/C(=O)CC2CC2)cc1: 0.0

C9H13N3OS (±3 kJ/mol)

- CN(C)NC(=S)NOc1ccccc1: 264.8
- COc1ccc(NC(=S)NCN)cc1: 6.5
- COCNC(=S)Nc1ccc(N)cc1: 0.0

C10H12O3S (±1 kJ/mol)

- CS(=O)(=O)/C=C(/O)Cc1ccccc1: 29.2
- CS(=O)(=O)/C=C(\O)Cc1ccccc1: 0.0